**Computed conformers (isolated molecules, atoms numbered as in the SMILES, hydrogens last, ±0.4 kJ/mol)**

C#C/C=N/C(=O)Cc1ccncc1

| conformer | shape | energy above the lowest (kJ/mol) |
| --- | --- | --- |
| 1 | C3-N4-C5-O6 -53°; N4-C5-C7-C8 -67°; C5-C7-C8-C9 95° | 0.0 |
| 2 | C3-N4-C5-O6 51°; N4-C5-C7-C8 65°; C5-C7-C8-C9 -89° | 0.0 |
| 3 | C3-N4-C5-O6 42°; N4-C5-C7-C8 -79°; C5-C7-C8-C9 84° | 2.8 |
| 4 | C3-N4-C5-O6 -1°; N4-C5-C7-C8 180°; C5-C7-C8-C9 -90° | 6.8 |

C=C[C@@H](COC)OC/C=C/N

| conformer | shape | energy above the lowest (kJ/mol) |
| --- | --- | --- |
| 1 | C1-C2-C3-C4 126°; C2-C3-C4-O5 -51°; C3-C4-O5-C6 -69°; C2-C3-O7-C8 74°; C3-O7-C8-C9 70° | 0.0 |
| 2 | C1-C2-C3-C4 119°; C2-C3-C4-O5 -167°; C3-C4-O5-C6 -175°; C2-C3-O7-C8 77°; C3-O7-C8-C9 176° | 2.3 |
| 3 | C1-C2-C3-C4 117°; C2-C3-C4-O5 52°; C3-C4-O5-C6 177°; C2-C3-O7-C8 68°; C3-O7-C8-C9 174° | 3.5 |
| 4 | C1-C2-C3-C4 127°; C2-C3-C4-O5 -51°; C3-C4-O5-C6 -71°; C2-C3-O7-C8 71°; C3-O7-C8-C9 174° | 3.9 |
| 5 | C1-C2-C3-C4 119°; C2-C3-C4-O5 49°; C3-C4-O5-C6 80°; C2-C3-O7-C8 69°; C3-O7-C8-C9 178° | 6.8 |

Cc1cc(S(N)(=O)=O)nc(O)c1OC(F)(F)F

| conformer | shape | energy above the lowest (kJ/mol) |
| --- | --- | --- |
| 1 | C3-C4-S5-N6 -122°; C4-S5-N6-H22 121°; N9-C10-O11-H24 1°; C10-C12-O13-C14 72°; C12-O13-C14-F15 8° | 0.0 |
| 2 | C3-C4-S5-N6 1°; C4-S5-N6-H22 -117°; N9-C10-O11-H24 0°; C10-C12-O13-C14 92°; C12-O13-C14-F15 65° | 2.6 |
| 3 | C3-C4-S5-N6 123°; C4-S5-N6-H22 -126°; N9-C10-O11-H24 179°; C10-C12-O13-C14 -96°; C12-O13-C14-F15 -57° | 3.8 |
| 4 | C3-C4-S5-N6 124°; C4-S5-N6-H22 -124°; N9-C10-O11-H24 -179°; C10-C12-O13-C14 96°; C12-O13-C14-F15 -64° | 3.9 |